## Computed torsional energies (isolated molecules, the rest relaxed at each angle, atoms numbered as in the SMILES, hydrogens last, machine-learned potential, ±0.004 eV)

### CP(C)[C@@H]1CC(=O)NC1=O

| C1-P2-C4-C5 angle (degrees) | relative energy (eV) |
| --- | --- |
| 0 | 0.243 |
| 30 | 0.166 |
| 60 | 0.022 |
| 90 | 0.025 |
| 120 | 0.142 |
| 150 | 0.140 |
| 180 | 0.039 |
| 210 | 0.091 |
| 240 | 0.247 |
| 270 | 0.226 |
| 300 | 0.114 |
| 330 | 0.148 |

### N#CN1C[C@@H]1C(F)(F)F

| C4-C5-C6-F7 angle (degrees) | relative energy (eV) |
| --- | --- |
| 0 | 0.043 |
| 30 | 0.166 |
| 60 | 0.100 |
| 90 | 0.002 |
| 120 | 0.043 |
| 150 | 0.169 |
| 180 | 0.092 |
| 210 | 0.000 |
| 240 | 0.049 |
| 270 | 0.169 |
| 300 | 0.099 |
| 330 | 0.002 |

### O=C1C=CC[C@@H](c2ccc(Cl)cc2)C1

| C5-C6-C7-C8 angle (degrees) | relative energy (eV) |
| --- | --- |
| 0 | 0.046 |
| 30 | 0.026 |
| 60 | 0.000 |
| 90 | 0.011 |
| 120 | 0.033 |
| 150 | 0.092 |
| 180 | 0.047 |
| 210 | 0.025 |
| 240 | 0.000 |
| 270 | 0.010 |
| 300 | 0.032 |
| 330 | 0.092 |

### O=C1C[C@@H]1[C@@H]1CO1

| C3-C4-C5-C6 angle (degrees) | relative energy (eV) |
| --- | --- |
| 0 | 0.167 |
| 30 | 0.030 |
| 60 | 0.008 |
| 90 | 0.078 |
| 120 | 0.096 |
| 150 | 0.042 |
| 180 | 0.044 |
| 210 | 0.112 |
| 240 | 0.108 |
| 270 | 0.049 |
| 300 | 0.060 |
| 330 | 0.159 |